Electron affinities of radicals (calculated, gas phase, 298.15 K, from a machine-learned potential, ±0.02 eV)

| radical | anion | electron affinity (eV) |
| --- | --- | --- |
| CP(C)N1C=C[N]C=C1 | CP(C)N1C=C[N-]C=C1 | 0.750 |
| OB(O)N1C=C[N]C=C1 | OB(O)N1C=C[N-]C=C1 | 0.889 |
| N#CCN1C=C[N]C=C1 | N#CCN1C=C[N-]C=C1 | 1.016 |
| N#C[CH]N1C=CNC=C1 | N#C[CH-]N1C=CNC=C1 | 1.059 |
| FC(F)N1C=C[N]C=C1 | FC(F)N1C=C[N-]C=C1 | 1.114 |
| NC(=O)N1C=C[N]C=C1 | NC(=O)N1C=C[N-]C=C1 | 1.214 |
| O=C(O)N1C=C[N]C=C1 | O=C(O)N1C=C[N-]C=C1 | 1.237 |
| CS(=O)N1C=C[N]C=C1 | CS(=O)N1C=C[N-]C=C1 | 1.414 |
| [O]B(O)N1C=CNC=C1 | [O-]B(O)N1C=CNC=C1 | 1.907 |
| [NH]C(=O)N1C=CNC=C1 | [NH-]C(=O)N1C=CNC=C1 | 1.988 |
| [C]#CC1=CC1 | [C-]#CC1=CC1 | 3.293 |